# Conformers (computed, isolated molecules, atoms numbered as in the SMILES, hydrogens last, ±0.4 kJ/mol)

## NC/C=C/[C@H]1C[C@H]1c1ccc([N+](=O)[O-])cc1

conformer: shape | ΔE (kJ/mol)
1: H17-N1-C2-C3 -69°; N1-C2-C3-C4 116°; C3-C4-C5-C6 20°; C6-C7-C8-C9 -172°; C10-C11-N12-O13 -179° | 0.0
2: H17-N1-C2-C3 -175°; N1-C2-C3-C4 -123°; C3-C4-C5-C6 150°; C6-C7-C8-C9 145°; C10-C11-N12-O13 178° | 0.9
3: H17-N1-C2-C3 60°; N1-C2-C3-C4 -2°; C3-C4-C5-C6 149°; C6-C7-C8-C9 -39°; C10-C11-N12-O13 -179° | 1.7
4: H17-N1-C2-C3 -64°; N1-C2-C3-C4 -117°; C3-C4-C5-C6 149°; C6-C7-C8-C9 145°; C10-C11-N12-O13 179° | 2.2
5: H17-N1-C2-C3 -175°; N1-C2-C3-C4 -127°; C3-C4-C5-C6 20°; C6-C7-C8-C9 10°; C10-C11-N12-O13 -179° | 3.4

## NC/C=C/[C@H]1C[C@@H]1c1ccc([N+](=O)[O-])cc1

1: H17-N1-C2-C3 -176°; N1-C2-C3-C4 -123°; C3-C4-C5-C6 18°; C6-C7-C8-C9 147°; C10-C11-N12-O13 179° | 0.0
2: H17-N1-C2-C3 68°; N1-C2-C3-C4 6°; C3-C4-C5-C6 21°; C6-C7-C8-C9 -32°; C10-C11-N12-O13 180° | 1.7
3: H17-N1-C2-C3 -175°; N1-C2-C3-C4 -122°; C3-C4-C5-C6 147°; C6-C7-C8-C9 47°; C10-C11-N12-O13 -178° | 2.1
4: H17-N1-C2-C3 69°; N1-C2-C3-C4 7°; C3-C4-C5-C6 22°; C6-C7-C8-C9 29°; C10-C11-N12-O13 0° | 7.7
5: H17-N1-C2-C3 174°; N1-C2-C3-C4 -6°; C3-C4-C5-C6 22°; C6-C7-C8-C9 65°; C10-C11-N12-O13 1° | 8.1